Computed geometry and vibrations (isolated molecules, Å, at the energy minimum)

CP(C)CO/C=C\CCl, C6H12ClOP:

21
CP(C)CO/C=C\CCl
H -1.892 -3.319 0.194
H -0.895 -2.175 1.119
H 0.743 1.541 2.644
H 2.583 0.155 0.920
O 0.947 -0.810 0.216
H 2.408 0.226 -0.835
H -0.526 2.550 1.953
C 0.096 1.673 1.777
C 0.480 -1.314 -0.949
C -0.625 -2.062 -0.997
H -0.940 -2.449 -1.954
H -0.786 2.792 -0.941
H -0.544 0.799 1.663
C -0.193 1.880 -1.000
C 1.863 0.281 0.112
H 0.258 1.843 -1.992
P 1.117 1.966 0.282
H -0.854 1.024 -0.867
H 1.069 -1.093 -1.833
C -1.453 -2.327 0.203
Cl -2.855 -1.183 0.285

Vibrational wavenumbers, cm⁻¹: 29, 36, 53, 89, 181, 194, 200, 221, 234, 256, 265, 367, 413, 514, 639, 669, 698, 725, 732, 775, 778, 843, 913, 931, 934, 943, 973, 983, 1077, 1146, 1212, 1263, 1289, 1314, 1320, 1331, 1342, 1425, 1464, 1468, 1473, 1480, 1484, 1499, 1708, 3028, 3031, 3035, 3102, 3112, 3121, 3126, 3126, 3128, 3154, 3177, 3218
Zero-point energy: 4.664 eV
Entropy at 298.15 K (vibrations below 60 cm^-1 counted as 60): 454.5 J/(mol K)
Rotational constants (GHz): 1.658, 0.676, 0.575

CN(C)C[Si](C)(C)Nc1ccc2[nH]c(Cl)nc2c1, C12H19ClN4Si:

37
CN(C)C[Si](C)(C)Nc1ccc2[nH]c(Cl)nc2c1
H -0.407 -2.730 -1.513
C 2.937 1.987 -1.231
H -0.720 1.206 -0.097
H -1.727 -1.738 -2.131
N -0.219 0.336 -0.225
H 1.545 -1.649 -0.714
H -1.232 0.722 2.432
H -2.054 -3.038 -0.980
N 5.039 0.685 -1.848
H -4.034 2.711 1.398
H -3.430 -0.948 1.213
H -2.859 0.483 3.106
C -2.836 -0.294 0.549
C 1.913 -0.642 -0.848
H 0.530 -2.446 1.367
Cl 6.760 -1.278 -2.336
H -0.297 -1.384 2.501
H -3.371 -0.265 -0.405
C -2.254 1.097 2.419
H -4.817 1.138 1.663
C 5.239 -0.662 -1.877
N 4.212 -1.378 -1.538
N -2.777 1.075 1.064
C 1.104 0.471 -0.630
H -1.104 -2.832 1.893
C -4.096 1.685 1.037
C -1.348 -2.248 -1.245
H -2.245 2.120 2.790
C -0.437 -2.010 1.621
H 3.311 2.991 -1.375
C 1.632 1.770 -0.824
H 5.722 1.382 -2.082
H 0.984 2.618 -0.647
C 3.726 0.863 -1.444
H -4.471 1.699 0.015
Si -1.149 -1.062 0.179
C 3.229 -0.433 -1.256

Vibrational wavenumbers, cm⁻¹: 22, 26, 45, 66, 85, 92, 105, 123, 141, 166, 175, 202, 212, 233, 243, 272, 276, 291, 296, 346, 361, 378, 380, 402, 415, 433, 459, 508, 537, 561, 617, 635, 658, 683, 692, 703, 714, 757, 764, 777, 805, 831, 843, 857, 858, 860, 874, 912, 935, 974, 992, 1062, 1069, 1121, 1148, 1161, 1175, 1191, 1200, 1251, 1259, 1276, 1293, 1296, 1298, 1324, 1335, 1369, 1418, 1437, 1442, 1454, 1457, 1461, 1467, 1472, 1477, 1493, 1498, 1503, 1508, 1516, 1528, 1536, 1636, 1681, 2906, 2940, 2947, 3027, 3029, 3044, 3076, 3080, 3105, 3108, 3120, 3121, 3124, 3129, 3174, 3200, 3205, 3545, 3682
Zero-point energy: 8.181 eV
Entropy at 298.15 K (vibrations below 60 cm^-1 counted as 60): 608.2 J/(mol K)
Rotational constants (GHz): 0.874, 0.135, 0.124

NCC[C@@H](O)C1CCC1, C7H15NO:

24
NCC[C@@H](O)C1CCC1
H -0.783 -3.340 -1.857
O 0.451 0.667 -1.240
C 0.451 0.809 1.191
C -1.133 -2.732 -1.026
H -1.841 -3.311 -0.434
H 1.276 0.091 1.229
H 1.045 1.418 -1.089
C -0.356 0.560 -0.079
H 2.819 1.972 0.406
C -0.987 -0.815 -0.066
H 1.412 2.383 2.302
C -0.071 -2.059 -0.128
N 1.970 2.496 0.236
H 0.173 2.934 1.181
H 2.226 3.473 0.228
H 0.195 -2.550 0.806
H 0.830 -1.828 -0.695
H -2.764 -1.202 -1.420
H -1.665 -0.886 0.788
C 0.995 2.226 1.303
H -1.163 1.307 -0.125
H -0.187 0.613 2.056
C -1.686 -1.325 -1.345
H -1.205 -0.902 -2.224

Vibrational wavenumbers, cm⁻¹: 58, 83, 117, 174, 194, 262, 283, 309, 337, 441, 496, 574, 680, 719, 770, 794, 849, 858, 908, 938, 943, 955, 969, 995, 1011, 1050, 1064, 1113, 1147, 1166, 1190, 1206, 1250, 1256, 1260, 1273, 1277, 1295, 1316, 1335, 1354, 1388, 1398, 1425, 1471, 1482, 1490, 1493, 1519, 1521, 1656, 2944, 3004, 3023, 3046, 3060, 3065, 3066, 3072, 3078, 3112, 3126, 3138, 3503, 3591, 3633
Zero-point energy: 5.987 eV
Entropy at 298.15 K (vibrations below 60 cm^-1 counted as 60): 403.4 J/(mol K)
Rotational constants (GHz): 4.008, 0.816, 0.780